Calculated enthalpies of homolysis (gas phase, 298.15 K, from a machine-learned potential, ±0.5 kcal/mol):

**O=[N+]([O-])Cc1nnns1**

bond	radicals formed	enthalpy of homolysis (kcal/mol)
C-C	[CH2][N+](=O)[O-] + [c]1nnns1	103.3
C-H	O=[N+]([O-])[CH]c1nnns1 + hydrogen atom, [H]	88.4
C-N	O=[N+][O-] + [CH2]c1nnns1	45.9

**COCOCF**

bond	radicals formed	enthalpy of homolysis (kcal/mol)
C-F	[CH2]OCOC + fluorine atom, [F]	116.0
C-H	COCO[CH]F + hydrogen atom, [H]	100.4
C-H	CO[CH]OCF + hydrogen atom, [H]	98.8
C-H	[CH2]OCOCF + hydrogen atom, [H]	97.5
C-O	COC[O] + [CH2]F	92.9
C-O	methoxy radical, C[O] + [CH2]OCF	90.0
C-O	[CH2]OC + [O]CF	86.6
C-O	methyl radical, [CH3] + [O]COCF	83.1

**FCC=CCC(F)(F)F**

bond	radicals formed	enthalpy of homolysis (kcal/mol)
C-F	FCC=CC[C](F)F + fluorine atom, [F]	127.8
C-H	FCC=[C]CC(F)(F)F + hydrogen atom, [H]	110.8
C-H	FC[C]=CCC(F)(F)F + hydrogen atom, [H]	110.7
C-C	[CH]=CCF + [CH2]C(F)(F)F	104.2
C-C	[CH2]F + [CH]=CCC(F)(F)F	102.6
C-F	fluorine atom, [F] + [CH2]C=CCC(F)(F)F	97.1
C-H	FCC=C[CH]C(F)(F)F + hydrogen atom, [H]	89.0
C-C	[CH2]C=CCF + F[C](F)F	86.1
C-H	F[CH]C=CCC(F)(F)F + hydrogen atom, [H]	84.5